# Car of single atoms of N, N26, computed

Start (Å):
N -4.65 0.05 0.01
N -3.27 0.01 -0.05
N -1.90 0.03 -0.01
N -0.60 0.05 -0.10
N 0.73 -0.06 0.14
N 2.18 -0.07 -0.00
N 3.53 -0.05 0.01
N 4.69 0.33 -0.01
N 4.70 1.53 -0.08
N 3.52 1.79 0.18
N 2.23 2.11 0.09
N 1.60 3.24 0.02
N 0.47 3.56 -0.08
N -0.85 3.68 -0.01
N -1.98 3.42 -0.11
N -2.63 2.17 0.14
N -3.67 1.79 -0.05
N -4.75 1.43 -0.01
N -1.48 -1.47 0.03
N -4.14 -1.41 0.06
N -3.60 -2.52 -0.00
N -2.07 -2.49 -0.11
N 4.02 -1.42 0.03
N 1.44 -1.35 0.00
N 2.13 -2.51 0.03
N 3.49 -2.47 0.03

Relaxed: 2 N6 and 7 N2
Energy released: 1337 kcal/mol, ±2%

Relaxed positions (Å):
N (-3.70, 0.34, 0.97); N (-3.89, -0.56, 0.13); N (-4.08, -1.47, -0.52); N (-0.77, -0.51, -0.23); N (0.29, -0.24, -0.14); N (3.52, -1.06, -0.13); N (3.62, 0.01, -0.49); N (3.82, 1.13, -1.00); N (3.13, 2.12, -0.21); N (3.44, 3.24, -0.65); N (3.62, 4.32, -0.95); N (1.77, 7.44, -0.85); N (1.20, 6.50, -0.90); N (-1.65, 6.84, 0.96); N (-2.25, 6.18, 0.32); N (-3.10, 3.38, 1.72); N (-3.25, 2.47, 1.07); N (-3.38, 1.55, 0.24); N (-1.96, -3.64, 0.69); N (-5.46, -3.86, 1.26); N (-5.54, -4.77, 0.65); N (-1.84, -4.47, -0.03); N (5.80, -3.33, -0.83); N (1.46, -3.69, -0.37); N (2.36, -4.30, -0.34); N (5.96, -4.23, -0.23)

Heated to 2200 K, 1.5 ps at each temperature: 13 N2

---

# Cube of single atoms of H and Li, H9Li9

Start (Å):
Li 1.43 0.02 -0.10
H 2.79 -0.01 0.00
Li 3.03 1.29 0.00
H 3.05 2.77 0.07
Li 1.88 3.13 0.10
H 0.51 3.07 0.04
Li -0.03 2.08 0.04
H -0.04 0.10 2.24
Li 2.13 -0.01 3.13
H 3.10 0.57 3.14
Li 3.02 1.88 3.10
H 2.64 3.02 3.08
Li 1.38 2.94 2.95
H 0.02 2.87 2.90
Li 0.00 1.39 3.05
H 3.04 -0.07 1.48
Li 3.05 3.03 1.51
H -0.10 3.05 1.57

Relaxed: H9Li9
Energy released: 1922 kJ/mol, ±2%

Heated to 2200 K, 1.5 ps at each temperature: H3Li4, H2Li2, 3 HLi and H

---

# Fish of single atoms of B and N, B7N7

Start (Å):
B 2.76 0.66 -0.02
N 1.52 1.19 0.02
B 0.26 2.03 -0.09
N -0.91 1.20 -0.10
B -1.92 0.39 0.05
N -3.12 -0.72 -0.06
B -4.13 -1.50 -0.07
N -4.08 0.08 0.06
B -4.04 1.50 -0.03
N -3.15 0.63 0.03
B -0.91 -1.24 -0.02
N 0.30 -1.95 -0.05
B 1.40 -1.20 -0.04
N 2.81 -0.62 -0.06

Relaxed: B7N7
Energy released: 2759 kJ/mol, ±2%

Relaxed positions (Å):
B (1.16, 3.25, 0.92); N (0.67, 3.48, -0.28); B (-0.06, 2.39, -0.64); N (-0.73, 1.30, -0.89); B (-1.00, 0.10, -0.25); N (-4.70, -5.09, -2.19); B (-3.95, -4.05, -1.83); N (-3.20, -3.03, -1.46); B (-2.48, -1.99, -1.08); N (-1.78, -0.98, -0.71); B (-0.24, 0.09, 1.28); N (0.47, 0.44, 2.31); B (1.06, 1.65, 2.31); N (1.57, 2.85, 2.14)